Computed conformers of CC[C@@]12CC[C@@H](P(C)C)[C@H]1C[C@@H](C)C2 (gas phase, atoms numbered as in the SMILES, hydrogens last, ±0.4 kJ/mol)

conformer,shape,relative energy (kJ/mol)
1,C1-C2-C3-C4 60°; C5-C6-P7-C8 -167°,0.0
2,C1-C2-C3-C4 -170°; C5-C6-P7-C8 -67°,13.9
3,C1-C2-C3-C4 66°; C5-C6-P7-C8 43°,16.4
4,C1-C2-C3-C4 72°; C5-C6-P7-C8 82°,20.4